Reaction energies (computed, gas phase, 298.15 K, machine-learned potential, ±0.6 kcal/mol)

| reaction | ΔH (kcal/mol) | Gibbs energy of reaction (kcal/mol) |
| --- | --- | --- |
| COP(=O)(CCO)OC → C=CP(=O)(OC)OC + O | 13.1 | 1.4 |
| C=CP(=O)(O)OC + CO → C=CP(=O)(OC)OC + O | -2.9 | -2.1 |